**Tautomers (calculated, gas phase, 298.15 K, ±1.9 kJ/mol)**

{"tautomer_a": "C=C(C)CC(O)(O)C(N)=O", "tautomer_b": "C=C(C)CC(O)(O)C(=N)O", "delta_h_a_to_b_kj_per_mol": 54.3, "delta_g_a_to_b_kj_per_mol": 55.7}
{"tautomer_a": "CC#CC(O)(O)CC(=O)O", "tautomer_b": "CC#CC(O)(O)C=C(O)O", "delta_h_a_to_b_kj_per_mol": 97.4, "delta_g_a_to_b_kj_per_mol": 97.2}